Calculated bonds broken and formed (isolated molecules, 298.15 K, bond dissociation enthalpies in kJ/mol, from a machine-learned potential, ±2 kJ/mol):

CC(=O)OC1CCN(F)C(=O)C1 + OO -> CC(=O)OO + O=C1CC(O)CCN1F
Broken: O-C in CC(=O)OC1CCN(F)C(=O)C1 376.5, O-O in OO 209.5
Formed: O-O in CC(=O)OO 191.6, C-O in O=C1CC(O)CCN1F 401.5
ΔH = 586.0 - 593.1 = -7.1 kJ/mol